Bond lengths and angles (computed, isolated molecules, atoms numbered as in the SMILES, hydrogens last):

COCC(=O)CC(=O)Cc1ccccc1:

bond,length (Å)
C1-O2,1.411
O2-C3,1.406
C3-C4,1.514
C4=O5,1.208
C4-C6,1.510
C6-C7,1.515
C7=O8,1.210
C7-C9,1.517
C9-C10,1.509
C10:C11,1.395
C11:C12,1.389
C12:C13,1.392
C13:C14,1.390
C14:C15,1.392
C15:C10,1.392

angle,value (degrees)
C1-O2-C3,112.1
O2-C3-C4,109.0
C3-C4-O5,121.0
C3-C4-C6,116.3
O5-C4-C6,122.8
C4-C6-C7,111.5
C6-C7-O8,121.8
C6-C7-C9,116.6
O8-C7-C9,121.6
C7-C9-C10,109.3
C9-C10-C11,119.7
C9-C10-C15,121.2
C11-C10-C15,119.0
C10-C11-C12,120.5

C=C[C@@H](OC/C=C\C#N)c1ccc(C)cc1:

bond,length (Å)
C1=C2,1.330
C2-C3,1.496
C3-O4,1.430
O4-C5,1.417
C5-C6,1.499
C6=C7,1.338
C7-C8,1.431
C8#N9,1.159
C3-C10,1.511
C10:C11,1.389
C11:C12,1.392
C12:C13,1.392
C13-C14,1.502
C13:C15,1.398
C15:C16,1.387
C16:C10,1.396

angle,value (degrees)
C1-C2-C3,123.3
C2-C3-O4,106.5
C2-C3-C10,112.2
O4-C3-C10,111.7
C3-O4-C5,113.5
O4-C5-C6,112.9
C5-C6-C7,125.4
C6-C7-C8,122.2
C7-C8-N9,179.3
C3-C10-C11,120.7
C3-C10-C16,120.5
C11-C10-C16,118.8
C10-C11-C12,120.6
C11-C12-C13,120.9

CC(=O)O[C@@H](F)Cc1ccco1:

bond,length (Å)
C1-C2,1.496
C2=O3,1.198
C2-O4,1.367
O4-C5,1.401
C5-F6,1.373
C5-C7,1.512
C7-C8,1.483
C8:C9,1.356
C9:C10,1.433
C10:C11,1.353
C11:O12,1.361
O12:C8,1.364

angle,value (degrees)
C1-C2-O3,126.5
C1-C2-O4,110.0
O3-C2-O4,123.5
C2-O4-C5,116.3
O4-C5-F6,108.0
O4-C5-C7,108.2
F6-C5-C7,108.9
C5-C7-C8,112.2
C7-C8-C9,133.7
C7-C8-O12,116.2
C9-C8-O12,110.1
C8-C9-C10,106.4
C9-C10-C11,106.0
C10-C11-O12,110.6

C=C[C@@H](N/C=C\[N+](=O)[O-])c1ccc(Cl)cc1:

bond,length (Å)
C1=C2,1.331
C2-C3,1.507
C3-N4,1.456
N4-C5,1.339
C5=C6,1.359
C6-N7,1.412
N7=O8,1.245
N7-O9,1.226
C3-C10,1.516
C10:C11,1.392
C11:C12,1.392
C12:C13,1.386
C13-Cl14,1.729
C13:C15,1.391
C15:C16,1.387
C16:C10,1.395

angle,value (degrees)
C1-C2-C3,125.1
C2-C3-N4,112.8
C2-C3-C10,112.8
N4-C3-C10,111.1
C3-N4-C5,123.6
N4-C5-C6,127.9
C5-C6-N7,122.9
C6-N7-O8,118.8
C6-N7-O9,118.0
O8-N7-O9,123.2
C3-C10-C11,122.0
C3-C10-C16,119.0
C11-C10-C16,118.9
C10-C11-C12,120.8

[N-]=[N+]=CO:

bond,length (Å)
N1=N2,1.143
N2=C3,1.299
C3-O4,1.377

angle,value (degrees)
N1-N2-C3,177.8
N2-C3-O4,117.4